Calculated positions (pm), relaxed molecules. Atoms in the order of the SMILES, hydrogens last

C1CNN=N1

Positions:
C1 16.9 -97.7 33.1
C2 52.4 50.1 29.7
N3 -28.6 90.0 -85.2
N4 -137.4 3.6 -92.5
N5 -117.3 -102.1 -30.5
H6 11.7 -141.5 132.1
H7 83.8 -157.5 -29.0
H8 21.6 101.3 121.3
H9 157.8 68.4 11.1
H10 -60.8 185.5 -89.9

Double bond: N4=N5

CC(=O)C/C=C/C=C\C=C/CO

Positions:
C1 -6.7 173.3 -234.0
C2 109.7 130.7 -148.8
O3 138.9 188.5 -45.8
C4 184.8 6.8 -192.1
C5 110.9 -112.2 -134.6
C6 71.2 -116.3 -6.6
C7 -4.7 -224.6 52.5
C8 -59.8 -219.1 175.1
C9 -54.2 -105.9 269.0
C10 -94.5 20.2 248.6
C11 -161.1 76.4 126.5
O12 -117.5 208.0 96.8
H13 -62.5 86.0 -267.9
H14 31.9 224.1 -322.4
H15 -71.4 240.5 -178.6
H16 286.6 12.3 -153.5
H17 188.3 0.2 -300.7
H18 87.0 -194.1 -201.4
H19 95.5 -33.1 58.5
H20 -16.9 -314.9 -6.1
H21 -109.8 -308.0 212.1
H22 -17.8 -130.6 368.2
H23 -84.7 90.9 330.3
H24 -268.1 85.5 146.4
H25 -149.5 9.9 40.8
H26 -25.6 205.7 67.6

Double bonds: C2=O3, C5=C6, C7=C8, C9=C10

C5=C6 E: C4 and C7 on opposite sides
C7=C8 Z: C6 and C9 on the same side
C9=C10 Z: C8 and C11 on the same side

C#CC/C=C\COC(F)(F)F

Positions:
C1 383.9 24.1 129.1
C2 269.3 -12.3 135.8
C3 130.2 -57.7 140.7
C4 92.2 -133.5 16.4
C5 3.7 -96.5 -76.1
C6 -73.5 30.8 -77.9
O7 -213.5 -4.8 -72.7
C8 -297.8 97.2 -90.6
F9 -279.8 195.2 -1.1
F10 -285.5 153.8 -211.4
F11 -421.3 52.2 -78.5
H12 484.8 56.7 123.8
H13 117.9 -123.4 227.0
H14 65.0 27.8 157.2
H15 144.2 -227.4 2.4
H16 -14.5 -162.5 -160.0
H17 -50.4 95.4 6.3
H18 -54.9 85.2 -170.5

Double bond: C4=C5
Triple bond: C1#C2

C4=C5 Z: C3 and C6 on the same side

CC(C)(C)/C=N\OC(=O)CO

Positions:
C1 158.1 7.4 139.5
C2 145.6 -52.8 -0.8
C3 83.4 -192.6 6.3
C4 284.9 -63.0 -63.2
C5 63.2 37.2 -90.2
N6 -57.7 76.9 -81.2
O7 -120.3 24.4 35.2
C8 -249.5 63.5 45.9
O9 -312.8 25.9 140.7
C10 -308.5 152.1 -61.4
O11 -442.4 179.5 -31.4
H12 225.1 -55.0 198.9
H13 200.7 107.7 135.1
H14 61.9 12.6 189.7
H15 149.1 -257.7 64.2
H16 -14.1 -190.6 53.9
H17 72.9 -235.5 -93.4
H18 332.3 35.0 -69.6
H19 348.2 -127.3 -2.2
H20 280.0 -105.4 -163.5
H21 110.6 77.5 -179.3
H22 -249.8 243.9 -67.4
H23 -299.2 101.9 -157.8
H24 -461.7 134.2 51.5

Double bonds: C5=N6, C8=O9

C5=N6 Z: C2 and O7 on the same side

C=C(C)/C=C/C(=C)c1ccco1

Positions:
C1 56.2 342.0 12.9
C2 52.9 238.7 -72.8
C3 92.1 255.3 -216.7
C4 10.1 107.5 -25.8
C5 0.5 -1.7 -103.8
C6 -45.4 -134.3 -62.0
C7 -86.8 -222.8 -154.6
C8 -45.0 -170.8 79.3
C9 29.0 -131.2 186.8
C10 -11.2 -213.2 296.8
C11 -106.7 -296.2 248.2
O12 -128.7 -272.2 116.5
H13 27.3 329.4 116.3
H14 87.4 440.5 -19.0
H15 176.1 190.5 -242.0
H16 9.5 228.9 -282.8
H17 120.6 358.2 -237.1
H18 -17.3 101.0 78.7
H19 24.0 6.6 -209.2
H20 -121.6 -321.2 -126.9
H21 -87.0 -196.0 -259.3
H22 105.3 -55.4 186.5
H23 25.9 -210.4 397.6
H24 -166.8 -373.3 292.5

Double bonds: C1=C2, C4=C5, C6=C7
Aromatic bonds: C8:C9, C8:O12, C9:C10, C10:C11, C11:O12

C4=C5 E: C2 and C6 on opposite sides

C=C(/C=C/c1ccco1)COC

Positions:
C1 -248.8 11.4 179.9
C2 -156.7 -37.2 95.1
C3 -75.6 53.0 14.5
C4 19.4 13.5 -72.4
C5 96.9 103.0 -154.1
C6 195.4 79.6 -245.6
C7 235.0 207.0 -296.4
C8 157.9 298.2 -232.2
O9 73.3 237.2 -145.2
C10 -139.9 -186.2 79.4
O11 -8.8 -233.0 104.4
C12 30.6 -213.4 238.4
H13 -309.7 -54.7 240.0
H14 -265.5 117.7 189.6
H15 -95.0 158.9 26.2
H16 42.9 -91.5 -83.7
H17 234.1 -17.1 -272.6
H18 310.2 227.9 -370.4
H19 151.3 405.4 -236.8
H20 -162.0 -215.3 -23.4
H21 -211.0 -237.0 145.6
H22 128.8 -258.3 249.4
H23 -39.3 -262.1 307.1
H24 36.2 -107.2 263.6

Double bonds: C1=C2, C3=C4
Aromatic bonds: C5:C6, C5:O9, C6:C7, C7:C8, C8:O9

C3=C4 E: C2 and C5 on opposite sides

N#Cc1ccc(C[C@H](S)CN)cc1

Positions:
N1 531.1 -176.4 -44.9
C2 419.3 -147.6 -52.7
C3 280.7 -111.9 -62.1
C4 182.7 -211.3 -57.3
C5 49.0 -176.0 -66.4
C6 10.7 -42.4 -80.2
C7 -134.9 -5.4 -85.6
C8 -196.2 4.0 54.6
S9 -373.9 39.0 31.0
C10 -129.5 108.9 142.8
N11 -130.5 239.7 78.5
C12 109.5 56.0 -84.9
C13 243.9 22.1 -76.2
H14 212.0 -314.7 -47.2
H15 -26.9 -253.1 -63.4
H16 -189.9 -80.3 -142.7
H17 -146.7 90.6 -135.7
H18 -187.8 -93.1 103.6
H19 -408.4 29.3 160.0
H20 -25.5 79.3 158.3
H21 -178.6 107.2 240.8
H22 -226.2 270.5 66.3
H23 -84.5 307.8 137.4
H24 80.0 159.6 -94.4
H25 320.2 98.3 -80.1

Triple bond: N1#C2
Aromatic bonds: C3:C4, C3:C13, C4:C5, C5:C6, C6:C12, C12:C13

C8 [C@H]: H18, S9, C10 anticlockwise seen from C7

C#CC[C@H](O)OC

Positions:
C1 -179.1 -87.7 -218.0
C2 -159.8 -14.1 -124.4
C3 -129.1 76.8 -14.4
C4 17.1 65.7 27.6
O5 104.3 81.1 -80.7
O6 31.7 -57.7 91.3
C7 159.9 -74.2 149.5
H8 -198.6 -153.3 -299.1
H9 -148.5 179.4 -45.8
H10 -192.1 54.6 71.6
H11 42.7 146.7 96.5
H12 74.7 20.8 -149.8
H13 238.2 -72.0 73.8
H14 159.5 -170.7 199.1
H15 179.2 4.4 223.0

Triple bond: C1#C2

C4 [C@H]: H11, O5, O6 anticlockwise seen from C3